# Computed reaction enthalpies from bond strengths (isolated molecules, 298.15 K, bond dissociation enthalpies in kJ/mol, ±2 kJ/mol)

CSC1CCCCC1C=O + ammonia, N → NC1CCCCC1C=O + methanethiol, CS: ΔH 23.3 kJ/mol
  broken: C-S in CSC1CCCCC1C=O 303.3, N-H in ammonia, N 448.6
  formed: C-N in NC1CCCCC1C=O 368.3, S-H in methanethiol, CS 360.3